Enthalpies of isomers, computed (isolated molecules, 298.15 K)

C15H29N2O3PS (±0.3 kcal/mol)

isomer: enthalpy above the lowest of these (kcal/mol)
CSC[P@@](CC(C)=O)[C@@H]1NC[C@@H](CO)[C@]2(CO)CCNC[C@@H]12: 0.0
CSC[P@@](CC(C)=O)[C@@H]1NC[C@@H](CO)[C@]2(CO)CCNC[C@H]12: 1.8
CSC[P@@](CC(C)=O)[C@H]1NC[C@@H](CO)[C@@]2(CO)CCNC[C@@H]12: 5.8
CSC[P@@](CC(C)=O)[C@H]1NC[C@@H](CO)[C@]2(CO)CCNC[C@@H]12: 6.9

C13H14N2O2 (±0.7 kcal/mol)

CN(C[C@@H]1CO1)C(=O)Cc1ccc(C#N)cc1: 0.0
NC/C=C/C=C/C=C/c1ccc([N+](=O)[O-])cc1: 61.5

C9H7Cl2NO (±0.2 kcal/mol)

Clc1cccc(/N=C/[C@@]2(Cl)CO2)c1: 0.0
Clc1cccc(/N=C\[C@@]2(Cl)CO2)c1: 2.3

C12H16N2O2S (±0.3 kcal/mol)

O=C(O[C@@]12CCCC[C@H]1CCC2)c1cnns1: 0.0
O=C(O[C@@]12CCCC[C@@H]1CCC2)c1cnns1: 0.2

C8H15NS2 (±0.2 kcal/mol)

N[C@@]12CCCC[C@H]1CSCS2: 0.0
N[C@@]12CCCC[C@@H]1CSCS2: 1.6

C8H10O4S (±0.2 kcal/mol)

CC#CCOC(=O)/C=C/S(C)(=O)=O: 0.0
CC#CCOC(=O)/C=C\S(C)(=O)=O: 3.5